Isomers of C11H9BrO, computed (gas phase, 298.15 K, ±2 kJ/mol)

isomer: enthalpy above the lowest of these (kJ/mol)
Brc1cocc1Cc1ccccc1: 87.3
OCc1ccc2cccc(Br)c2c1: 0.0
C=C/C=C(\Br)C(=O)c1ccccc1: 119.9
Brc1ccc(Cc2ccccc2)o1: 85.4
OCc1cccc2ccc(Br)cc12: 1.4